Acidities (computed, isolated molecules, 298.15 K, from a machine-learned potential, ±0.4 kcal/mol)

O=C(O)NS:

ion formed,atom,deprotonation enthalpy (kcal/mol)
O=C(O)N[S-],S,329.6
O=C([O-])NS,O,337.3
O=C(O)[N-]S,N,344.4

CC(=O)OC(C)S:

ion formed,atom,deprotonation enthalpy (kcal/mol)
CC(=O)OC(C)[S-],S,344.9
[CH2-]C(=O)OC(C)S,C,364.7

O=C1OCC1C1CC1:

ion formed,atom,deprotonation enthalpy (kcal/mol)
O=C1OC[C-]1C1CC1,C,367.7